Enthalpies of isomers (calculated, isolated molecules, 298.15 K, ±0.6 kcal/mol):

**C12H19N**

isomer: enthalpy above the lowest of these (kcal/mol)
CN(C)c1cccc(C(C)(C)C)c1: 15.6
CC(C)c1cnccc1C(C)(C)C: 10.5
CC(C)c1ccncc1C(C)(C)C: 10.5
CC(C)c1cccc(C(C)(C)C)n1: 0.0
CN(C)c1ccccc1C(C)(C)C: 20.5
CC(C)c1ccc(C(C)(C)C)cn1: 3.2
Cc1cc(C(C)C)ccc1N(C)C: 15.4
CC(C)c1cncc(C(C)(C)C)c1: 5.3

**C9H17N3O**

N#C[C@H]1CNCNCC[C@H]1CCO: 42.5
CC(C)(C)[C@H](N)C(=O)NCCC#N: 7.2
C[C@H](CCC(C)(C)C)C(=O)N=[N+]=[N-]: 42.6
C1C[C@H]2[C@H]3NCN[C@H]3CO[C@@H]2CN1: 38.5
NC(=O)[C@H]1NC[C@@H]2CCCC[C@H]2N1: 0.0